Computed proton affinities (gas phase, 298.15 K, from a machine-learned potential, ±3 kJ/mol)

Cc1ccc2nc(-c3ccccc3)[nH]c2c1:

| ion formed | atom | proton affinity (kJ/mol) |
| --- | --- | --- |
| Cc1ccc2[nH+]c(-c3ccccc3)[nH]c2c1 | N | 985 |

CCC1CCOC(C(=O)Nc2ccncn2)S1:

| ion formed | atom | proton affinity (kJ/mol) |
| --- | --- | --- |
| CCC1CCOC(C(=O)Nc2cc[nH+]cn2)S1 | N | 944 |
| CCC1CCOC(C(=O)Nc2ccnc[nH+]2)S1 | N | 943 |
| CCC1CCOC(C(=[OH+])Nc2ccncn2)S1 | O | 880 |
| CCC1CCOC(C(=O)Nc2ccncn2)[SH+]1 | S | 846 |